## Conformers of C[C@H]1[C@H](N)[C@H](OC(F)(F)F)SCCC[C@@H]1S(N)(=O)=O, computed (isolated molecules, atoms numbered as in the SMILES, hydrogens last, ±0.4 kJ/mol)

conformer	shape	energy above the lowest (kJ/mol)
1	C2-C3-N4-H25 -55°; C3-C5-O6-C7 137°; C5-O6-C7-F8 60°; C14-C15-S16-N17 65°; C15-S16-N17-H35 -128°	0.0
2	C2-C3-N4-H25 52°; C3-C5-O6-C7 129°; C5-O6-C7-F8 59°; C14-C15-S16-N17 60°; C15-S16-N17-H35 -117°	4.6
3	C2-C3-N4-H25 178°; C3-C5-O6-C7 141°; C5-O6-C7-F8 56°; C14-C15-S16-N17 55°; C15-S16-N17-H35 119°	9.8
4	C2-C3-N4-H25 67°; C3-C5-O6-C7 130°; C5-O6-C7-F8 -60°; C14-C15-S16-N17 -56°; C15-S16-N17-H35 -107°	10.7
5	C2-C3-N4-H25 -62°; C3-C5-O6-C7 138°; C5-O6-C7-F8 -64°; C14-C15-S16-N17 46°; C15-S16-N17-H35 124°	13.8